## Computed reaction energies (isolated molecules, 298.15 K, ±0.7 kcal/mol)

{"reaction": "O=C(O)OCC(F)(F)F + OCCF ⇌ O=C(OCCF)OCC(F)(F)F + water, O", "type": "reverse of the hydrolysis of the C(=O)-O bond", "delta_h_kcal_per_mol": -2.4}
{"reaction": "O=C(OCC(F)(F)F)OC(Cl)CF + hydrogen chloride, Cl ⇌ O=C(OCCF)OCC(F)(F)F + chlorine, ClCl", "type": "reverse of the chlorination of a saturated carbon", "delta_h_kcal_per_mol": 28.7}
{"reaction": "CC(F)(F)F + COC(=O)OCCF ⇌ O=C(OCCF)OCC(F)(F)F + methane, C", "type": "reverse of the exchange of groups with methane", "delta_h_kcal_per_mol": 2.0}
{"reaction": "CCOC(=O)OCCF + fluoroform, FC(F)F ⇌ O=C(OCCF)OCC(F)(F)F + methane, C", "type": "reverse of the exchange of groups with methane", "delta_h_kcal_per_mol": -3.2}
{"reaction": "O=C(OCCF)OC(Cl)C(F)(F)F + hydrogen chloride, Cl ⇌ O=C(OCCF)OCC(F)(F)F + chlorine, ClCl", "type": "reverse of the chlorination of a saturated carbon", "delta_h_kcal_per_mol": 25.4}
{"reaction": "O=C(O)OCCF + OCC(F)(F)F ⇌ O=C(OCCF)OCC(F)(F)F + water, O", "type": "reverse of the hydrolysis of the C(=O)-O bond", "delta_h_kcal_per_mol": -0.9}
{"reaction": "O=C(O)OCC1CCC1 + OCF ⇌ O=C(OCF)OCC1CCC1 + water, O", "type": "reverse of the hydrolysis of the C(=O)-O bond", "delta_h_kcal_per_mol": 0.1}
{"reaction": "O=C(O)OCF + hydroxymethylcyclobutane, OCC1CCC1 ⇌ O=C(OCF)OCC1CCC1 + water, O", "type": "reverse of the hydrolysis of the C(=O)-O bond", "delta_h_kcal_per_mol": -5.1}
{"reaction": "CCC(C)COC(=O)OCF ⇌ O=C(OCF)OCC1CCC1 + hydrogen, [H][H]", "type": "reverse of the opening of the four-membered ring with hydrogen", "delta_h_kcal_per_mol": 35.2}
{"reaction": "O=C(OCF)OC(Cl)C1CCC1 + hydrogen chloride, Cl ⇌ O=C(OCF)OCC1CCC1 + chlorine, ClCl", "type": "reverse of the chlorination of a saturated carbon", "delta_h_kcal_per_mol": 31.0}
{"reaction": "O=C(OCF)OCC1CCC1Cl + hydrogen chloride, Cl ⇌ O=C(OCF)OCC1CCC1 + chlorine, ClCl", "type": "reverse of the chlorination of a saturated carbon", "delta_h_kcal_per_mol": 32.5}
{"reaction": "methylcyclobutane, CC1CCC1 + COC(=O)OCF ⇌ O=C(OCF)OCC1CCC1 + methane, C", "type": "reverse of the exchange of groups with methane", "delta_h_kcal_per_mol": -5.6}
{"reaction": "CCCCCOC(=O)OCF ⇌ O=C(OCF)OCC1CCC1 + hydrogen, [H][H]", "type": "reverse of the opening of the four-membered ring with hydrogen", "delta_h_kcal_per_mol": 34.1}
{"reaction": "O=C(OCF)OCc1ccc([N+](=O)[O-])cc1Cl + hydrogen chloride, Cl ⇌ O=C(OCF)OCc1ccc([N+](=O)[O-])cc1 + chlorine, ClCl", "type": "reverse of the chlorination of the aromatic ring", "delta_h_kcal_per_mol": 27.7}
{"reaction": "O=C(OCF)OCc1ccc([N+](=O)[O-])c([N+](=O)[O-])c1 + water, O ⇌ O=C(OCF)OCc1ccc([N+](=O)[O-])cc1 + nitric acid, O[N+](=O)[O-]", "type": "reverse of the nitration of the aromatic ring with nitric acid", "delta_h_kcal_per_mol": 18.6}
{"reaction": "Nc1ccc(COC(=O)OCF)cc1 + 2 water, O ⇌ O=C(OCF)OCc1ccc([N+](=O)[O-])cc1 + 3 hydrogen, [H][H]", "type": "reverse of the reduction of the nitro group with hydrogen", "delta_h_kcal_per_mol": 110.6}
{"reaction": "O=C(OCc1ccc([N+](=O)[O-])cc1)OC(F)Cl + hydrogen chloride, Cl ⇌ O=C(OCF)OCc1ccc([N+](=O)[O-])cc1 + chlorine, ClCl", "type": "reverse of the chlorination of a saturated carbon", "delta_h_kcal_per_mol": 27.8}
{"reaction": "O=C(OCF)OCc1ccc([N+](=O)[O-])c(Cl)c1 + hydrogen chloride, Cl ⇌ O=C(OCF)OCc1ccc([N+](=O)[O-])cc1 + chlorine, ClCl", "type": "reverse of the chlorination of the aromatic ring", "delta_h_kcal_per_mol": 21.9}
{"reaction": "O=C(O)OCF + O=[N+]([O-])c1ccc(CO)cc1 ⇌ O=C(OCF)OCc1ccc([N+](=O)[O-])cc1 + water, O", "type": "reverse of the hydrolysis of the C(=O)-O bond", "delta_h_kcal_per_mol": -3.8}
{"reaction": "O=C(OCF)OCc1ccc([N+](=O)[O-])cc1[N+](=O)[O-] + water, O ⇌ O=C(OCF)OCc1ccc([N+](=O)[O-])cc1 + nitric acid, O[N+](=O)[O-]", "type": "reverse of the nitration of the aromatic ring with nitric acid", "delta_h_kcal_per_mol": 24.9}
{"reaction": "O=C(OCF)OC(Cl)c1ccc([N+](=O)[O-])cc1 + hydrogen chloride, Cl ⇌ O=C(OCF)OCc1ccc([N+](=O)[O-])cc1 + chlorine, ClCl", "type": "reverse of the chlorination of a saturated carbon", "delta_h_kcal_per_mol": 27.9}
{"reaction": "O=C(OCB(O)O)OC(S)Cl + hydrogen chloride, Cl ⇌ O=C(OCS)OCB(O)O + chlorine, ClCl", "type": "reverse of the chlorination of a saturated carbon", "delta_h_kcal_per_mol": 24.3}
{"reaction": "O=C(O)OCS + OCB(O)O ⇌ O=C(OCS)OCB(O)O + water, O", "type": "reverse of the hydrolysis of the C(=O)-O bond", "delta_h_kcal_per_mol": -4.0}
{"reaction": "O=C(O)OCB(O)O + OCS ⇌ O=C(OCS)OCB(O)O + water, O", "type": "reverse of the hydrolysis of the C(=O)-O bond", "delta_h_kcal_per_mol": -3.0}
{"reaction": "O=C(OCS)OC(Cl)B(O)O + hydrogen chloride, Cl ⇌ O=C(OCS)OCB(O)O + chlorine, ClCl", "type": "reverse of the chlorination of a saturated carbon", "delta_h_kcal_per_mol": 26.2}
{"reaction": "O=C(OCCl)OC(S)Cl + hydrogen chloride, Cl ⇌ O=C(OCS)OCCl + chlorine, ClCl", "type": "reverse of the chlorination of a saturated carbon", "delta_h_kcal_per_mol": 24.5}
{"reaction": "O=C(OCS)OC(Cl)Cl + hydrogen chloride, Cl ⇌ O=C(OCS)OCCl + chlorine, ClCl", "type": "reverse of the chlorination of a saturated carbon", "delta_h_kcal_per_mol": 24.5}
{"reaction": "O=C(O)OCS + OCCl ⇌ O=C(OCS)OCCl + water, O", "type": "reverse of the hydrolysis of the C(=O)-O bond", "delta_h_kcal_per_mol": -0.3}
{"reaction": "O=C(O)OCCl + OCS ⇌ O=C(OCS)OCCl + water, O", "type": "reverse of the hydrolysis of the C(=O)-O bond", "delta_h_kcal_per_mol": -3.1}
{"reaction": "O=C(OCO)OCS + hydrogen chloride, Cl ⇌ O=C(OCS)OCCl + water, O", "type": "reverse of the exchange of chlorine for hydroxyl", "delta_h_kcal_per_mol": 3.0}
{"reaction": "O=C(OCc1ccc(F)c(Cl)c1)OCc1ccco1 + hydrogen chloride, Cl ⇌ O=C(OCc1ccc(F)cc1)OCc1ccco1 + chlorine, ClCl", "type": "reverse of the chlorination of the aromatic ring", "delta_h_kcal_per_mol": 26.9}
{"reaction": "O=C(OCc1ccc(F)c([N+](=O)[O-])c1)OCc1ccco1 + water, O ⇌ O=C(OCc1ccc(F)cc1)OCc1ccco1 + nitric acid, O[N+](=O)[O-]", "type": "reverse of the nitration of the aromatic ring with nitric acid", "delta_h_kcal_per_mol": 22.4}
{"reaction": "O=C(OCc1ccc(F)cc1)OCc1ccc(Cl)o1 + hydrogen chloride, Cl ⇌ O=C(OCc1ccc(F)cc1)OCc1ccco1 + chlorine, ClCl", "type": "reverse of the chlorination of the aromatic ring", "delta_h_kcal_per_mol": 25.7}
{"reaction": "O=C(O)OCc1ccc(F)cc1 + furfuryl alcohol, OCc1ccco1 ⇌ O=C(OCc1ccc(F)cc1)OCc1ccco1 + water, O", "type": "reverse of the hydrolysis of the C(=O)-O bond", "delta_h_kcal_per_mol": -3.8}
{"reaction": "O=C(O)OCc1ccco1 + OCc1ccc(F)cc1 ⇌ O=C(OCc1ccc(F)cc1)OCc1ccco1 + water, O", "type": "reverse of the hydrolysis of the C(=O)-O bond", "delta_h_kcal_per_mol": -5.1}
{"reaction": "O=C(OCc1ccc(F)cc1)OC(Cl)c1ccco1 + hydrogen chloride, Cl ⇌ O=C(OCc1ccc(F)cc1)OCc1ccco1 + chlorine, ClCl", "type": "reverse of the chlorination of a saturated carbon", "delta_h_kcal_per_mol": 27.2}
{"reaction": "COC(=O)OCc1ccco1 + Cc1ccc(F)cc1 ⇌ O=C(OCc1ccc(F)cc1)OCc1ccco1 + methane, C", "type": "reverse of the exchange of groups with methane", "delta_h_kcal_per_mol": -4.3}
{"reaction": "O=C(OCc1ccco1)OC(Cl)c1ccc(F)cc1 + hydrogen chloride, Cl ⇌ O=C(OCc1ccc(F)cc1)OCc1ccco1 + chlorine, ClCl", "type": "reverse of the chlorination of a saturated carbon", "delta_h_kcal_per_mol": 28.9}